# Geometry, computed (gas phase, Å, at the energy minimum)

## O=C(O)c1ccc2nc(C(=O)O)[nH]c2c1, C9H6N2O4

Rotational constants (GHz): 2.080, 0.281, 0.247

21
O=C(O)c1ccc2nc(C(=O)O)[nH]c2c1
O -0.75 -0.57 3.99
C -1.09 -1.22 3.04
O -1.84 -2.34 3.15
C -0.74 -0.90 1.63
C -1.18 -1.71 0.56
C -0.85 -1.41 -0.75
C -0.08 -0.27 -0.98
N 0.38 0.26 -2.17
C 1.05 1.33 -1.81
C 1.73 2.24 -2.76
O 2.33 3.21 -2.41
O 1.60 1.86 -4.04
N 1.07 1.55 -0.47
C 0.35 0.53 0.10
C 0.03 0.24 1.42
H -2.00 -2.45 4.10
H -1.77 -2.58 0.78
H -1.18 -2.03 -1.57
H 1.07 1.05 -4.05
H 1.54 2.33 -0.03
H 0.34 0.84 2.26

## O=C(O)c1ccc2nc(Cl)[nH]c2c1, C8H5ClN2O2

Rotational constants (GHz): 2.506, 0.326, 0.288

18
O=C(O)c1ccc2nc(Cl)[nH]c2c1
O -1.16 0.11 -3.25
C -1.56 0.51 -2.19
O -2.73 1.18 -2.07
C -0.85 0.34 -0.90
C -1.39 0.83 0.30
C -0.73 0.65 1.51
C 0.49 -0.03 1.49
N 1.34 -0.34 2.54
C 2.32 -0.98 1.97
Cl 3.67 -1.61 2.77
N 2.20 -1.13 0.62
C 1.01 -0.51 0.27
C 0.36 -0.35 -0.94
H -3.09 1.23 -2.96
H -2.33 1.35 0.28
H -1.13 1.03 2.44
H 2.85 -1.59 0.02
H 0.74 -0.71 -1.88

## O=C(O)c1nc2ccc(F)cc2[nH]1, C8H5FN2O2

Rotational constants (GHz): 2.680, 0.423, 0.365

18
O=C(O)c1nc2ccc(F)cc2[nH]1
O -1.12 2.63 2.79
C -1.19 2.56 1.59
O -1.74 3.49 0.82
C -0.66 1.40 0.83
N -0.71 1.28 -0.47
C -0.10 0.07 -0.73
C 0.12 -0.57 -1.95
C 0.76 -1.79 -1.93
C 1.16 -2.36 -0.71
F 1.78 -3.55 -0.75
C 0.96 -1.76 0.52
C 0.31 -0.53 0.47
N -0.06 0.35 1.46
H -1.66 3.19 -0.10
H -0.19 -0.12 -2.88
H 0.97 -2.34 -2.84
H 1.29 -2.24 1.43
H 0.07 0.28 2.45

## O=Cc1ccc2nc(C3CC3)[nH]c2c1, C11H10N2O

Rotational constants (GHz): 2.454, 0.337, 0.303

24
O=Cc1ccc2nc(C3CC3)[nH]c2c1
O -1.91 4.62 -1.29
C -1.42 4.30 -0.23
C -0.89 2.96 0.08
C -0.35 2.72 1.35
C 0.17 1.48 1.70
C 0.13 0.47 0.74
N 0.56 -0.83 0.82
C 0.29 -1.35 -0.36
C 0.57 -2.74 -0.75
C 0.47 -3.81 0.31
C 1.81 -3.39 -0.20
N -0.30 -0.46 -1.21
C -0.42 0.73 -0.53
C -0.94 1.97 -0.89
H -1.34 5.03 0.60
H -0.34 3.53 2.07
H 0.58 1.29 2.68
H 0.27 -3.00 -1.76
H 0.08 -4.76 0.01
H 0.19 -3.46 1.29
H 2.34 -4.06 -0.85
H 2.42 -2.77 0.45
H -0.59 -0.65 -2.15
H -1.36 2.18 -1.86

## O=Cc1ccc2nc(CO)[nH]c2c1, C9H8N2O2

Rotational constants (GHz): 2.121, 0.434, 0.361

21
O=Cc1ccc2nc(CO)[nH]c2c1
O -1.55 -1.93 3.75
C -1.66 -2.36 2.62
C -1.14 -1.69 1.42
C -1.34 -2.28 0.16
C -0.88 -1.70 -1.00
C -0.19 -0.50 -0.89
N 0.38 0.29 -1.88
C 0.89 1.30 -1.23
C 1.63 2.44 -1.86
O 2.01 3.32 -0.82
N 0.71 1.25 0.12
C 0.01 0.09 0.38
C -0.45 -0.48 1.55
H -2.19 -3.31 2.43
H -1.88 -3.22 0.12
H -1.03 -2.16 -1.97
H 0.97 2.93 -2.58
H 2.49 2.05 -2.39
H 2.50 4.05 -1.20
H 1.04 1.95 0.76
H -0.31 -0.05 2.53

## O=Cc1nc2ccc(C3CC3)cc2[nH]1, C11H10N2O

Rotational constants (GHz): 2.596, 0.327, 0.297

24
O=Cc1nc2ccc(C3CC3)cc2[nH]1
O -3.20 2.73 -3.55
C -2.05 2.37 -3.73
C -1.30 1.65 -2.71
N -0.06 1.23 -2.84
C 0.22 0.61 -1.64
C 1.38 -0.03 -1.20
C 1.39 -0.57 0.07
C 0.27 -0.50 0.93
C 0.31 -1.09 2.29
C 1.07 -2.36 2.56
C 1.58 -1.06 3.11
C -0.89 0.13 0.50
C -0.90 0.67 -0.78
N -1.85 1.35 -1.49
H -1.50 2.56 -4.66
H 2.25 -0.09 -1.85
H 2.29 -1.06 0.42
H -0.61 -0.96 2.85
H 1.60 -2.80 1.73
H 0.63 -3.06 3.25
H 1.49 -0.88 4.17
H 2.45 -0.62 2.64
H -1.76 0.19 1.15
H -2.79 1.59 -1.23